Computed positions (Å), relaxed molecules. Atoms in the order of the SMILES, hydrogens last

| atom | x (Å) | y (Å) | z (Å) |
| --- | --- | --- | --- |
| N1 | 0.776 | 1.866 | -0.406 |
| C2 | 0.259 | 1.957 | 0.838 |
| O3 | 0.273 | 2.974 | 1.502 |
| C4 | -0.359 | 0.682 | 1.412 |
| C5 | -0.358 | -0.472 | 0.521 |
| C6 | -0.328 | -1.387 | -0.264 |
| C7 | -0.286 | -2.491 | -1.216 |
| F8 | 0.277 | -2.068 | -2.411 |
| H9 | 1.178 | 2.690 | -0.812 |
| H10 | 0.719 | 1.016 | -0.936 |
| H11 | -1.376 | 0.939 | 1.708 |
| H12 | 0.189 | 0.460 | 2.327 |
| H13 | 0.321 | -3.309 | -0.835 |
| H14 | -1.289 | -2.855 | -1.431 |

Bonds of each atom but hydrogen, with their lengths:
N1: C2 1.350, H9 1.003, H10 1.003
C2: N1 1.350, O3 1.215, C4 1.529
O3: C2 1.215
C4: C2 1.529, C5 1.458, H11 1.090, H12 1.089
C5: C4 1.458, C6 1.206
C6: C5 1.206, C7 1.458
C7: C6 1.458, F8 1.387, H13 1.088, H14 1.088
F8: C7 1.387

Double bond: C2=O3
Triple bond: C5#C6

SMILES: NC(=O)CC#CCF

| atom | x (Å) | y (Å) | z (Å) |
| --- | --- | --- | --- |
| C1 | 3.875 | 2.760 | 0.223 |
| S2 | 2.690 | 1.648 | 1.019 |
| C3 | 1.886 | 1.087 | -0.402 |
| C4 | 0.873 | 0.197 | -0.447 |
| C5 | 0.345 | -0.414 | 0.770 |
| O6 | 0.792 | -0.134 | 1.872 |
| C7 | -0.749 | -1.456 | 0.627 |
| N8 | -1.708 | -1.135 | -0.412 |
| C9 | -2.572 | -2.271 | -0.678 |
| C10 | -2.501 | 0.022 | -0.028 |
| H11 | 4.469 | 3.196 | 1.022 |
| H12 | 3.366 | 3.556 | -0.314 |
| H13 | 4.533 | 2.212 | -0.446 |
| H14 | 2.255 | 1.511 | -1.329 |
| H15 | 0.437 | -0.078 | -1.394 |
| H16 | -0.258 | -2.398 | 0.366 |
| H17 | -1.214 | -1.586 | 1.616 |
| H18 | -3.269 | -2.018 | -1.476 |
| H19 | -1.973 | -3.122 | -0.998 |
| H20 | -3.155 | -2.569 | 0.207 |
| H21 | -1.851 | 0.878 | 0.146 |
| H22 | -3.081 | -0.163 | 0.889 |
| H23 | -3.190 | 0.273 | -0.831 |

Bonds of each atom but hydrogen, with their lengths:
C1: S2 1.810, H11 1.087, H12 1.087, H13 1.087
S2: C1 1.810, C3 1.726
C3: S2 1.726, C4 1.349, H14 1.084
C4: C3 1.349, C5 1.461, H15 1.078
C5: C4 1.461, O6 1.222, C7 1.518
O6: C5 1.222
C7: C5 1.518, N8 1.450, H16 1.094, H17 1.101
N8: C7 1.450, C9 1.452, C10 1.454
C9: N8 1.452, H18 1.089, H19 1.089, H20 1.101
C10: N8 1.454, H21 1.089, H22 1.101, H23 1.087

Double bonds: C3=C4, C5=O6

SMILES: CS/C=C\C(=O)CN(C)C